Conformers, calculated (isolated molecules, atoms numbered as in the SMILES, hydrogens last, machine-learned potential, ±0.1 kcal/mol)

**C=C[C@@H](S/C=C/C(F)(F)F)B(O)O**

conformer: shape, ΔE (kcal/mol)
1: C1-C2-C3-S4 -1°; C2-C3-S4-C5 -74°; C3-S4-C5-C6 168°; C5-C6-C7-F8 0°; C2-C3-B11-O12 26°, 0.00
2: C1-C2-C3-S4 -15°; C2-C3-S4-C5 -63°; C3-S4-C5-C6 173°; C5-C6-C7-F8 1°; C2-C3-B11-O12 -36°, 0.32
3: C1-C2-C3-S4 122°; C2-C3-S4-C5 177°; C3-S4-C5-C6 161°; C5-C6-C7-F8 -120°; C2-C3-B11-O12 93°, 0.62

**C=C[C@@H](S/C=C\C(F)(F)F)B(O)O**

1: C1-C2-C3-S4 116°; C2-C3-S4-C5 -67°; C3-S4-C5-C6 -174°; C5-C6-C7-F8 -125°; C2-C3-B11-O12 19°, 0.00
2: C1-C2-C3-S4 128°; C2-C3-S4-C5 -59°; C3-S4-C5-C6 -178°; C5-C6-C7-F8 121°; C2-C3-B11-O12 -149°, 0.34
3: C1-C2-C3-S4 129°; C2-C3-S4-C5 -68°; C3-S4-C5-C6 -176°; C5-C6-C7-F8 124°; C2-C3-B11-O12 -156°, 0.82